# Conformers of C=C(NC[C@H]1CCN[C@@H]2NCC[C@H]12)c1ccsc1 (computed, isolated molecules, atoms numbered as in the SMILES, hydrogens last, machine-learned potential, ±0.4 kJ/mol)

| conformer | shape | energy above the lowest (kJ/mol) |
| --- | --- | --- |
| 1 | C1-C2-N3-C4 9°; C2-N3-C4-C5 171°; N3-C4-C5-C6 -70°; C1-C2-C14-C15 146°; hydrogen bond N3-H···N8 2.05 Å | 0.00 |
| 2 | C1-C2-N3-C4 11°; C2-N3-C4-C5 178°; N3-C4-C5-C6 62°; C1-C2-C14-C15 141°; C4 on C5 axial; N10 on C9 equatorial; C12 on C13 axial | 1.31 |
| 3 | C1-C2-N3-C4 -12°; C2-N3-C4-C5 -69°; N3-C4-C5-C6 171°; C1-C2-C14-C15 -140°; C4 on C5 axial; N10 on C9 equatorial; C12 on C13 axial | 3.07 |
| 4 | C1-C2-N3-C4 -16°; C2-N3-C4-C5 -178°; N3-C4-C5-C6 170°; C1-C2-C14-C15 -31°; C4 on C5 axial; N10 on C9 equatorial; C12 on C13 axial | 5.03 |
| 5 | C1-C2-N3-C4 -15°; C2-N3-C4-C5 -179°; N3-C4-C5-C6 171°; C1-C2-C14-C15 134°; C4 on C5 axial; N10 on C9 equatorial; C12 on C13 axial | 5.67 |